Reaction enthalpies from bond strengths (computed, gas phase, 298.15 K, bond dissociation enthalpies in kJ/mol, ±2 kJ/mol)

CC(=O)Oc1nc(C(N)=O)cs1 + hydrogen, [H][H] → acetic acid, CC(=O)O + NC(=O)c1cscn1: ΔH -81.9 kJ/mol
  broken: O-C in CC(=O)Oc1nc(C(N)=O)cs1 409.9, H-H in hydrogen, [H][H] 435.4
  formed: O-H in acetic acid, CC(=O)O 457.3, C-H in NC(=O)c1cscn1 469.9